## Deprotonation enthalpies, calculated (gas phase, 298.15 K, ±0.5 kcal/mol)

### NCc1ccc(Br)o1

ion formed: atom; deprotonation enthalpy (kcal/mol)
- [NH-]Cc1ccc(Br)o1: N; 389.0

### NCc1ccc(C(=O)O)o1

- NCc1ccc(C(=O)[O-])o1: O; 338.1
- [NH-]Cc1ccc(C(=O)O)o1: N; 382.2

### NCc1ccc(Cc2ccccc2)o1

- [NH-]Cc1ccc(Cc2ccccc2)o1: N; 391.3

### Nc1ccc(-c2ccccc2)o1

- [NH-]c1ccc(-c2ccccc2)o1: N; 352.6

### Nc1ccc(C2CC2)o1

- [NH-]c1ccc(C2CC2)o1: N; 363.8

### Nc1ccc(C=O)o1

- [NH-]c1ccc(C=O)o1: N; 341.8

### Nc1ccc(N)o1

- [NH-]c1ccc(N)o1: N; 367.4

### O=C(O)c1ccc(C(F)(F)F)o1

- O=C([O-])c1ccc(C(F)(F)F)o1: O; 331.1

### O=C(O)c1ccc(C2CC2)o1

- O=C([O-])c1ccc(C2CC2)o1: O; 340.5

### O=C(O)c1ccc(F)o1

- O=C([O-])c1ccc(F)o1: O; 336.0

### O=C(O)c1ccc(O)o1

- O=C(O)c1ccc([O-])o1: O; 321.1
- O=C([O-])c1ccc(O)o1: O; 339.4

### O=C(O)c1ccc([N+](=O)[O-])o1

- O=C([O-])c1ccc([N+](=O)[O-])o1: O; 326.0